**Computed conformers (isolated molecules, atoms numbered as in the SMILES, hydrogens last, machine-learned potential, ±0.1 kcal/mol)**

**CSCC(=S)C(F)(F)F**

conformer: shape | ΔE (kcal/mol)
- 1: C1-S2-C3-C4 70°; S2-C3-C4-S5 -103°; C3-C4-C6-F7 11° | 0.00
- 2: C1-S2-C3-C4 -93°; S2-C3-C4-S5 -101°; C3-C4-C6-F7 -87° | 2.13
- 3: C1-S2-C3-C4 -174°; S2-C3-C4-S5 -107°; C3-C4-C6-F7 -89° | 3.20

**CSCC(=S)P(C)C**

- 1: C1-S2-C3-C4 59°; S2-C3-C4-S5 -124°; C3-C4-P6-C7 149° | 0.00
- 2: C1-S2-C3-C4 -76°; S2-C3-C4-S5 93°; C3-C4-P6-C7 46° | 0.35
- 3: C1-S2-C3-C4 69°; S2-C3-C4-S5 -111°; C3-C4-P6-C7 -111° | 2.05
- 4: C1-S2-C3-C4 -90°; S2-C3-C4-S5 -95°; C3-C4-P6-C7 163° | 2.57

**CSCC=S**

- 1: C1-S2-C3-C4 71°; S2-C3-C4-S5 -107° | 0.00
- 2: C1-S2-C3-C4 79°; S2-C3-C4-S5 119° | 2.37
- 3: C1-S2-C3-C4 -165°; S2-C3-C4-S5 -120° | 2.96

**C[Si](C)(C)C(=S)CC1CC1**

- 1: C1-Si2-C5-S6 -80°; Si2-C5-C7-C8 -67°; C5-C7-C8-C9 -77° | 0.00
- 2: C1-Si2-C5-S6 80°; Si2-C5-C7-C8 87°; C5-C7-C8-C9 -158° | 0.45
- 3: C1-Si2-C5-S6 -22°; Si2-C5-C7-C8 -87°; C5-C7-C8-C9 -150° | 0.55